Conformers (calculated, gas phase, atoms numbered as in the SMILES, hydrogens last, ±0.1 kcal/mol)

SC[C@H](Cl)c1ccncc1:

conformer	shape	relative energy (kcal/mol)
1	H11-S1-C2-C3 -67°; S1-C2-C3-Cl4 -174°; C2-C3-C5-C6 63°	0.00
2	H11-S1-C2-C3 63°; S1-C2-C3-Cl4 -66°; C2-C3-C5-C6 -106°	0.68
3	H11-S1-C2-C3 76°; S1-C2-C3-Cl4 -174°; C2-C3-C5-C6 -114°	1.13
4	H11-S1-C2-C3 -69°; S1-C2-C3-Cl4 65°; C2-C3-C5-C6 -85°	1.48
5	H11-S1-C2-C3 -77°; S1-C2-C3-Cl4 -65°; C2-C3-C5-C6 -105°	2.26

[SiH3]C[C@H](Cl)c1ccc(Cl)cc1:

conformer	shape	relative energy (kcal/mol)
1	Si1-C2-C3-Cl4 -178°; C2-C3-C5-C6 -114°	0.00
2	Si1-C2-C3-Cl4 -59°; C2-C3-C5-C6 -115°	0.75
3	Si1-C2-C3-Cl4 65°; C2-C3-C5-C6 91°	1.61